## Computed heats of reaction (isolated molecules, 298.15 K, ±4 kJ/mol)

| reaction | heat of reaction (kJ/mol) |
| --- | --- |
| CN(C)c1cc(C(N)=O)ccc1C(C)(C)C + ClCl → CN(CCl)c1cc(C(N)=O)ccc1C(C)(C)C + Cl | -142 |
| CN(C)c1cc(C(N)=O)ccc1C(C)(C)C + ClCl → CN(C)c1c(C(C)(C)C)ccc(C(N)=O)c1Cl + Cl | -96 |
| CN(C)c1cc(O)ccc1S(C)(=O)=O + ClCl → CN(C)c1c(S(C)(=O)=O)ccc(O)c1Cl + Cl | -112 |
| CN(C)c1cc(O)ccc1S(C)(=O)=O + ClCl → CN(C)c1cc(O)ccc1S(=O)(=O)CCl + Cl | -101 |
| CN(C)c1ccc(C#N)c(O)c1 + O[N+](=O)[O-] → CN(C)c1ccc(C#N)c(O)c1[N+](=O)[O-] + O | -95 |
| CN(C)c1ccc(C#N)c(O)c1 + C → C#N + Cc1ccc(N(C)C)cc1O | 54 |
| CN(C)c1ccc(C#N)cc1Br + Cl → CN(C)c1ccc(C#N)cc1Cl + Br | 4 |
| CN(C)c1ccc(C#N)cc1Br + ClCl → CN(C)c1ccc(C#N)c(Cl)c1Br + Cl | -105 |